**Conformers of CC(=O)N[C@@H]1[C@@H]2CO[C@H](C#N)CC[C@H]2[C@@H]1/N=N/c1ccccc1, calculated (gas phase, atoms numbered as in the SMILES, hydrogens last, machine-learned potential, ±0.1 kcal/mol)**

conformer: shape | energy above the lowest (kcal/mol)
- 1: C1-C2-N4-C5 -172°; C2-N4-C5-C6 -85°; C14-C15-N16-N17 115°; N16-N17-C18-C19 15° | 0.00
- 2: C1-C2-N4-C5 -171°; C2-N4-C5-C6 -86°; C14-C15-N16-N17 113°; N16-N17-C18-C19 8° | 0.03
- 3: C1-C2-N4-C5 -171°; C2-N4-C5-C6 -83°; C14-C15-N16-N17 32°; N16-N17-C18-C19 171° | 0.97
- 4: C1-C2-N4-C5 -175°; C2-N4-C5-C6 -87°; C14-C15-N16-N17 118°; N16-N17-C18-C19 -168° | 4.34